Conformers, calculated (isolated molecules, atoms numbered as in the SMILES, hydrogens last, machine-learned potential, ±0.004 eV)

CS[C@@H]1O[C@@H]1Cl:

conformer,shape,ΔE (eV)
1,C1-S2-C3-O4 -91°,0.000
2,C1-S2-C3-O4 153°,0.074

C1C[C@@H]2CN[C@@H]3CNC[C@H]3[C@H]2N1:

conformer,shape,ΔE (eV)
1,differs in other angles,0.000
2,differs in other angles,0.037